## Enthalpies of isomers (calculated, gas phase, 298.15 K, machine-learned potential, ±0.2 kcal/mol)

### C9H11N

isomer: enthalpy above the lowest of these (kcal/mol)
C#CC/C=C/C=N/C(=C)C: 0.0
C#CC/C=C/C=N\C(=C)C: 2.4
C#CC/C=C\C=N\C(=C)C: 2.5
C#CC/C=C\C=N/C(=C)C: 5.2

### C10H16N4O3S

C=C(C(C)C)[C@@H](/C=N/O)c1nc(S(C)(=O)=O)n[nH]1: 0.0
C=C(C(C)C)[C@@H](/C=N\O)c1nc(S(C)(=O)=O)n[nH]1: 1.4

### C8H14O2

C/C(=C\C(C)C)CC(=O)O: 0.0
C/C(=C/C(C)C)CC(=O)O: 0.1